## Conformers (calculated, gas phase, atoms numbered as in the SMILES, hydrogens last, ±0.1 kcal/mol)

### C#CCc1ccc(-c2ccc(OC)cc2)s1

conformer	shape	relative energy (kcal/mol)
1	C2-C3-C4-C5 0°; C6-C7-C8-C9 151°; C10-C11-O12-C13 0°	0.00
2	C2-C3-C4-C5 129°; C6-C7-C8-C9 -25°; C10-C11-O12-C13 -179°	0.46
3	C2-C3-C4-C5 -126°; C6-C7-C8-C9 -149°; C10-C11-O12-C13 -180°	0.56
4	C2-C3-C4-C5 62°; C6-C7-C8-C9 26°; C10-C11-O12-C13 179°	1.09

### C#CCc1ccc(-c2ccccc2)s1

conformer	shape	relative energy (kcal/mol)
1	C2-C3-C4-C5 0°; C6-C7-C8-C9 155°	0.00
2	C2-C3-C4-C5 130°; C6-C7-C8-C9 -155°	0.46
3	C2-C3-C4-C5 131°; C6-C7-C8-C9 153°	0.48
4	C2-C3-C4-C5 68°; C6-C7-C8-C9 153°	1.11

### C#CCc1ccc(B(O)O)s1

conformer	shape	relative energy (kcal/mol)
1	C2-C3-C4-C5 -138°; C6-C7-B8-O9 -4°; C7-B8-O9-H17 179°; C7-B8-O10-H18 -2°	0.00
2	C2-C3-C4-C5 137°; C6-C7-B8-O9 -178°; C7-B8-O9-H17 -180°; C7-B8-O10-H18 0°	0.16
3	C2-C3-C4-C5 -138°; C6-C7-B8-O9 2°; C7-B8-O9-H17 1°; C7-B8-O10-H18 0°	2.44

18
C#CCc1ccc(B(O)O)s1 conformer 1, 0.00 kcal/mol
C 0.412 3.608 -1.856
C -0.372 2.975 -1.197
C -1.309 2.203 -0.381
C -0.862 0.792 -0.119
C -1.635 -0.338 -0.144
C -0.916 -1.503 0.220
C 0.404 -1.262 0.519
B 1.479 -2.299 0.935
O 1.082 -3.590 1.093
O 2.795 -1.998 1.153
S 0.745 0.418 0.345
H 1.102 4.163 -2.442
H -1.460 2.724 0.566
H -2.279 2.166 -0.878
H -2.680 -0.326 -0.416
H -1.340 -2.495 0.257
H 1.815 -4.157 1.340
H 3.021 -1.080 1.005

18
C#CCc1ccc(B(O)O)s1 conformer 2, 0.16 kcal/mol
C 2.721 2.897 1.097
C 1.730 2.735 0.432
C 0.535 2.521 -0.383
C -0.053 1.145 -0.240
C -1.381 0.831 -0.116
C -1.601 -0.567 -0.062
C -0.447 -1.311 -0.143
B -0.275 -2.852 -0.109
O 0.982 -3.366 -0.174
O -1.328 -3.719 -0.018
S 0.914 -0.268 -0.281
H 3.593 3.035 1.686
H -0.228 3.249 -0.106
H 0.785 2.709 -1.429
H -2.161 1.576 -0.064
H -2.586 -1.003 0.041
H 0.980 -4.325 -0.151
H -2.180 -3.286 0.020

18
C#CCc1ccc(B(O)O)s1 conformer 3, 2.44 kcal/mol
C 0.198 -3.562 -1.915
C 0.840 -2.569 -1.687
C 1.614 -1.363 -1.392
C 0.830 -0.309 -0.661
C 0.849 1.041 -0.887
C 0.036 1.758 0.026
C -0.604 0.961 0.946
B -1.574 1.380 2.096
O -1.935 2.677 2.293
O -2.117 0.492 2.972
S -0.189 -0.687 0.663
H -0.370 -4.435 -2.121
H 2.491 -1.643 -0.805
H 1.982 -0.930 -2.323
H 1.424 1.495 -1.681
H -0.070 2.834 -0.005
H -1.551 3.278 1.656
H -1.855 -0.417 2.826

### C#CCc1ccc(C(=O)O)s1

conformer	shape	relative energy (kcal/mol)
1	C2-C3-C4-C5 147°; C6-C7-C8-O9 -179°; C7-C8-O10-H17 180°	0.00
2	C2-C3-C4-C5 149°; C6-C7-C8-O9 0°; C7-C8-O10-H17 -180°	0.01
3	C2-C3-C4-C5 150°; C6-C7-C8-O9 175°; C7-C8-O10-H17 -3°	5.48
4	C2-C3-C4-C5 150°; C6-C7-C8-O9 -1°; C7-C8-O10-H17 -1°	5.79
5	C2-C3-C4-C5 77°; C6-C7-C8-O9 176°; C7-C8-O10-H17 -2°	5.89

17
C#CCc1ccc(C(=O)O)s1 conformer 1, 0.00 kcal/mol
C -1.094 1.873 3.312
C -0.677 2.049 2.196
C -0.153 2.237 0.844
C -0.035 0.958 0.062
C -0.201 0.809 -1.291
C 0.048 -0.514 -1.726
C 0.398 -1.339 -0.688
C 0.717 -2.765 -0.722
O 1.007 -3.431 0.242
O 0.655 -3.273 -1.970
S 0.416 -0.512 0.816
H -1.468 1.718 4.293
H 0.827 2.714 0.912
H -0.799 2.921 0.293
H -0.492 1.619 -1.942
H -0.030 -0.857 -2.745
H 0.881 -4.207 -1.885

17
C#CCc1ccc(C(=O)O)s1 conformer 2, 0.01 kcal/mol
C 2.176 2.989 -1.104
C 1.093 2.711 -0.657
C -0.221 2.348 -0.131
C -0.363 0.882 0.174
C -1.144 0.321 1.154
C -1.110 -1.091 1.136
C -0.301 -1.576 0.141
C -0.054 -2.995 -0.124
O -0.535 -3.903 0.506
O 0.781 -3.185 -1.167
S 0.423 -0.312 -0.769
H 3.133 3.231 -1.495
H -0.983 2.645 -0.854
H -0.418 2.910 0.783
H -1.715 0.908 1.857
H -1.641 -1.740 1.814
H 0.879 -4.140 -1.262

17
C#CCc1ccc(C(=O)O)s1 conformer 3, 5.48 kcal/mol
C -1.541 3.607 0.298
C -0.824 2.804 0.837
C 0.026 1.805 1.481
C 0.197 0.549 0.671
C 1.287 -0.283 0.676
C 1.105 -1.416 -0.151
C -0.121 -1.421 -0.770
C -0.720 -2.393 -1.703
O -1.847 -2.305 -2.106
O 0.070 -3.416 -2.095
S -1.050 -0.042 -0.343
H -2.172 4.315 -0.180
H 1.011 2.230 1.674
H -0.406 1.553 2.453
H 2.180 -0.086 1.250
H 1.855 -2.185 -0.269
H 0.950 -3.316 -1.722

17
C#CCc1ccc(C(=O)O)s1 conformer 4, 5.79 kcal/mol
C 3.250 1.924 -0.135
C 2.699 1.013 0.428
C 2.000 -0.075 1.108
C 0.645 -0.372 0.527
C -0.002 -1.579 0.506
C -1.296 -1.504 -0.061
C -1.618 -0.236 -0.466
C -2.898 0.134 -1.105
O -3.757 -0.669 -1.338
O -3.080 1.434 -1.429
S -0.328 0.862 -0.157
H 3.743 2.724 -0.630
H 1.896 0.180 2.165
H 2.600 -0.984 1.059
H 0.444 -2.487 0.883
H -1.975 -2.333 -0.185
H -2.322 1.967 -1.170

### C#CCc1ccc(C(C)=O)s1

conformer	shape	relative energy (kcal/mol)
1	C2-C3-C4-C5 -1°; C6-C7-C8-C9 0°	0.00
2	C2-C3-C4-C5 142°; C6-C7-C8-C9 -1°	0.71
3	C2-C3-C4-C5 -1°; C6-C7-C8-C9 179°	1.00
4	C2-C3-C4-C5 79°; C6-C7-C8-C9 -1°	1.06
5	C2-C3-C4-C5 144°; C6-C7-C8-C9 -178°	1.36

19
C#CCc1ccc(C(C)=O)s1 conformer 1, 0.00 kcal/mol
C 2.263 -3.793 0.743
C 2.038 -2.945 -0.082
C 1.761 -1.914 -1.078
C 0.819 -0.854 -0.572
C 0.210 -0.776 0.652
C -0.614 0.371 0.770
C -0.617 1.142 -0.365
C -1.331 2.397 -0.639
C -2.191 2.957 0.466
O -1.221 2.954 -1.714
S 0.393 0.465 -1.584
H 2.469 -4.547 1.461
H 2.701 -1.453 -1.385
H 1.340 -2.384 -1.969
H 0.356 -1.514 1.425
H -1.182 0.618 1.654
H -2.949 2.233 0.763
H -1.579 3.177 1.341
H -2.667 3.866 0.114

19
C#CCc1ccc(C(C)=O)s1 conformer 2, 0.71 kcal/mol
C -2.537 1.535 3.237
C -2.335 0.533 2.601
C -2.085 -0.668 1.806
C -0.954 -0.516 0.826
C -0.022 -1.468 0.504
C 0.873 -1.030 -0.501
C 0.602 0.248 -0.924
C 1.299 1.058 -1.934
C 2.492 0.437 -2.614
O 0.920 2.183 -2.200
S -0.742 0.919 -0.086
H -2.711 2.419 3.799
H -3.000 -0.931 1.270
H -1.856 -1.504 2.468
H 0.016 -2.440 0.974
H 1.684 -1.625 -0.893
H 2.877 1.134 -3.352
H 2.212 -0.497 -3.099
H 3.267 0.213 -1.881

19
C#CCc1ccc(C(C)=O)s1 conformer 3, 1.00 kcal/mol
C -3.416 -0.618 -2.891
C -2.998 -0.178 -1.851
C -2.485 0.351 -0.592
C -1.022 0.056 -0.395
C -0.173 -0.640 -1.212
C 1.142 -0.722 -0.694
C 1.281 -0.087 0.513
C 2.522 0.005 1.307
C 2.476 0.774 2.601
O 3.541 -0.524 0.909
S -0.215 0.614 1.013
H -3.794 -1.001 -3.807
H -3.060 -0.072 0.234
H -2.651 1.430 -0.566
H -0.494 -1.072 -2.147
H 1.970 -1.221 -1.171
H 2.253 1.823 2.402
H 1.688 0.389 3.248
H 3.437 0.694 3.098

19
C#CCc1ccc(C(C)=O)s1 conformer 4, 1.06 kcal/mol
C 0.288 3.706 -2.308
C 0.132 3.322 -1.177
C -0.048 2.835 0.192
C 0.026 1.335 0.280
C 1.156 0.558 0.279
C 0.860 -0.823 0.341
C -0.491 -1.073 0.390
C -1.199 -2.359 0.473
C -0.359 -3.610 0.488
O -2.414 -2.397 0.526
S -1.397 0.387 0.357
H 0.421 4.043 -3.306
H 0.724 3.266 0.830
H -1.006 3.186 0.576
H 2.154 0.968 0.229
H 1.606 -1.603 0.354
H -1.015 -4.472 0.547
H 0.317 -3.602 1.343
H 0.248 -3.669 -0.415

### C#CCc1ccc(C(F)(F)F)s1

conformer	shape	relative energy (kcal/mol)
1	C2-C3-C4-C5 2°; C6-C7-C8-F9 -119°	0.00
2	C2-C3-C4-C5 -136°; C6-C7-C8-F9 123°	0.48

17
C#CCc1ccc(C(F)(F)F)s1 conformer 1, 0.00 kcal/mol
C 1.052 -1.766 3.440
C 0.425 -0.889 2.903
C -0.331 0.171 2.243
C -0.178 0.137 0.746
C 0.527 -0.745 -0.020
C 0.437 -0.458 -1.410
C -0.335 0.636 -1.661
C -0.639 1.227 -2.992
F -0.199 2.488 -3.096
F -0.068 0.521 -3.968
F -1.956 1.264 -3.238
S -0.958 1.329 -0.218
H 1.603 -2.534 3.923
H 0.001 1.138 2.626
H -1.385 0.075 2.509
H 1.085 -1.566 0.401
H 0.918 -1.029 -2.188

17
C#CCc1ccc(C(F)(F)F)s1 conformer 2, 0.48 kcal/mol
C -2.515 2.927 -0.130
C -2.346 1.787 -0.479
C -2.115 0.397 -0.868
C -0.746 -0.104 -0.497
C 0.098 -0.849 -1.270
C 1.301 -1.193 -0.599
C 1.335 -0.695 0.671
C 2.440 -0.850 1.655
F 2.903 0.333 2.081
F 2.055 -1.523 2.747
F 3.466 -1.513 1.118
S -0.081 0.194 1.059
H -2.659 3.934 0.175
H -2.231 0.292 -1.947
H -2.878 -0.231 -0.404
H -0.135 -1.137 -2.284
H 2.106 -1.768 -1.027